Proton affinities (calculated, isolated molecules, 298.15 K, ±0.02 eV)

C#CC1CC(=O)N(C(C)C)C1

| ion formed | atom | proton affinity (eV) |
| --- | --- | --- |
| C#CC1CC(=[OH+])N(C(C)C)C1 | O | 9.488 |

C#CC1CC(=O)N(C2CC2)C1

| ion formed | atom | proton affinity (eV) |
| --- | --- | --- |
| C#CC1CC(=[OH+])N(C2CC2)C1 | O | 9.456 |

C#CC1CC(=O)N(CC)C1

| ion formed | atom | proton affinity (eV) |
| --- | --- | --- |
| C#CC1CC(=[OH+])N(CC)C1 | O | 9.389 |

C#CC1CC(=O)N(Cl)C1

| ion formed | atom | proton affinity (eV) |
| --- | --- | --- |
| C#CC1CC(=[OH+])N(Cl)C1 | O | 8.953 |

C#CC1CC(=O)N(F)C1

| ion formed | atom | proton affinity (eV) |
| --- | --- | --- |
| C#CC1CC(=[OH+])N(F)C1 | O | 8.781 |

C#CC1CC(=O)N(NC(C)=O)C1

| ion formed | atom | proton affinity (eV) |
| --- | --- | --- |
| C#CC1CC(=[OH+])N(NC(C)=O)C1 | O | 9.325 |
| C#CC1CC(=O)N(NC(C)=[OH+])C1 | O | 9.284 |

C#CC1CC(=O)N(O)C1

| ion formed | atom | proton affinity (eV) |
| --- | --- | --- |
| C#CC1CC(=[OH+])N(O)C1 | O | 9.061 |

C#CC1CC(=O)N(OC)C1

| ion formed | atom | proton affinity (eV) |
| --- | --- | --- |
| C#CC1CC(=[OH+])N(OC)C1 | O | 9.302 |